Calculated positions (Å), relaxed molecules. Atoms in no particular order

H1: at (1.437, -0.383, 1.901)
H2: at (-0.143, 0.080, -1.725)
H3: at (1.791, 1.280, -2.697)
H4: at (-1.555, 1.040, -0.203)
F5: at (1.742, 2.748, -1.329)
C6: at (1.060, 1.769, -2.052)
H7: at (-0.753, 1.125, 2.062)
H8: at (0.322, 2.283, -2.667)
C9: at (0.726, -0.186, 1.098)
C10: at (-0.232, -1.294, 1.024)
H11: at (-3.028, -2.875, 0.798)
H12: at (-0.636, 2.540, -0.277)
C13: at (1.435, 0.032, -0.245)
C14: at (0.009, 1.159, 1.286)
H15: at (-1.948, -3.923, 1.715)
C16: at (-0.559, 1.468, -0.103)
H17: at (1.764, -0.898, -0.706)
C18: at (0.409, 0.791, -1.107)
C19: at (-1.040, -2.186, 0.936)
H20: at (2.307, 0.664, -0.076)
C21: at (-2.015, -3.270, 0.846)
H22: at (-1.844, -3.873, -0.044)
H23: at (0.752, 1.908, 1.562)

Bonds of each atom but hydrogen, with their lengths:
F5: C6 1.395
C6: H3 1.091, F5 1.395, H8 1.090, C18 1.508
C9: H1 1.090, C10 1.467, C13 1.534, C14 1.536
C10: C9 1.467, C19 1.207
C13: C9 1.534, H17 1.089, C18 1.540, H20 1.090
C14: H7 1.088, C9 1.536, C16 1.532, H23 1.091
C16: H4 1.089, H12 1.089, C14 1.532, C18 1.550
C18: H2 1.092, C6 1.508, C13 1.540, C16 1.550
C19: C10 1.207, C21 1.461
C21: H11 1.088, H15 1.089, C19 1.461, H22 1.089

Triple bond: C10#C19

C18 [C@@H]: H2, C6, C13 clockwise seen from C16

SMILES: CC#C[C@@H]1CC[C@@H](CF)C1

Atoms in the order of the SMILES: C21, C19, C10, C9, C14, C16, C18, C6, F5, C13

---

C1: at (-0.617, -0.231, 2.751)
H2: at (-1.115, 2.110, 1.696)
H3: at (-0.728, 0.583, 3.465)
C4: at (1.231, -0.028, -3.074)
N5: at (-0.112, 0.294, 1.495)
H6: at (-0.893, -1.226, 0.228)
F7: at (1.507, -1.080, -3.896)
H8: at (2.174, 0.430, -2.782)
C9: at (0.830, -0.331, -0.666)
C10: at (0.069, -0.786, 0.537)
F11: at (0.539, 0.871, -3.827)
H12: at (-1.595, -0.723, 2.634)
H13: at (1.788, 0.140, -0.470)
H14: at (0.087, -0.953, 3.159)
C15: at (0.412, -0.475, -1.921)
C16: at (-1.020, 1.302, 0.974)
H17: at (0.641, -1.573, 1.034)
H18: at (-0.543, -0.927, -2.162)
H19: at (-0.632, 1.711, 0.045)
H20: at (-2.024, 0.890, 0.778)

Bonds of each atom but hydrogen, with their lengths:
C1: H3 1.088, N5 1.452, H12 1.101, H14 1.088
C4: F7 1.363, H8 1.088, F11 1.362, C15 1.483
N5: C1 1.452, C10 1.455, C16 1.453
F7: C4 1.363
C9: C10 1.494, H13 1.085, C15 1.331
C10: N5 1.455, H6 1.102, C9 1.494, H17 1.093
F11: C4 1.362
C15: C4 1.483, C9 1.331, H18 1.084
C16: H2 1.088, N5 1.453, H19 1.087, H20 1.103

Double bond: C9=C15

C9=C15 E: C10 and C4 on opposite sides

SMILES: CN(C)C/C=C/C(F)F

Atoms in the order of the SMILES: C16, N5, C1, C10, C9, C15, C4, F7, F11